# Calculated bond lengths and angles (gas phase, atoms numbered as in the SMILES, hydrogens last)

## O=C(O)[C@@H]1SC[C@]2(C(=O)O)CSCC[C@@H]12

bond     length (Å)
O1=C2    1.203
C2-O3    1.345
C2-C4    1.507
C4-S5    1.840
S5-C6    1.820
C6-C7    1.532
C7-C8    1.522
C8=O9    1.202
C8-O10   1.349
C7-C11   1.528
C11-S12  1.806
S12-C13  1.810
C13-C14  1.524
C14-C15  1.524
C15-C4   1.523
C15-C7   1.533

angle       value (degrees)
O1-C2-O3    123.0
O1-C2-C4    125.8
O3-C2-C4    111.2
C2-C4-S5    108.6
C2-C4-C15   112.2
S5-C4-C15   106.4
C4-S5-C6    93.5
S5-C6-C7    105.7
C6-C7-C8    108.6
C6-C7-C11   111.9
C6-C7-C15   103.7
C8-C7-C11   109.9
C8-C7-C15   112.2
C11-C7-C15  110.4

## O=C(O)[C@@H]1SCC[C@H]1Br

bond    length (Å)
O1=C2   1.204
C2-O3   1.343
C2-C4   1.510
C4-S5   1.833
S5-C6   1.823
C6-C7   1.521
C7-C8   1.516
C8-Br9  1.954
C8-C4   1.523

angle      value (degrees)
O1-C2-O3   123.4
O1-C2-C4   125.5
O3-C2-C4   111.1
C2-C4-S5   108.3
C2-C4-C8   111.0
S5-C4-C8   106.6
C4-S5-C6   94.1
S5-C6-C7   106.0
C6-C7-C8   106.9
C7-C8-Br9  110.3
C7-C8-C4   107.5
Br9-C8-C4  109.2

## O=C(O)[C@@H]1SCS[C@@]2(O)C[C@@H](F)[C@@H]3CCC[C@H]3N[C@@H]12

bond     length (Å)
O1=C2    1.202
C2-O3    1.343
C2-C4    1.515
C4-S5    1.817
S5-C6    1.826
C6-S7    1.799
S7-C8    1.847
C8-O9    1.406
C8-C10   1.525
C10-C11  1.522
C11-F12  1.399
C11-C13  1.504
C13-C14  1.525
C14-C15  1.550
C15-C16  1.546
C16-C17  1.522
C17-N18  1.457
N18-C19  1.457
C19-C4   1.526
C19-C8   1.559
C17-C13  1.522

angle      value (degrees)
O1-C2-O3   123.3
O1-C2-C4   125.2
O3-C2-C4   111.5
C2-C4-S5   106.5
C2-C4-C19  111.1
S5-C4-C19  112.7
C4-S5-C6   99.0
S5-C6-S7   114.5
C6-S7-C8   99.4
S7-C8-O9   111.7
S7-C8-C10  103.6
S7-C8-C19  109.9
O9-C8-C10  106.1
O9-C8-C19  109.9

## O=C(O)[C@@H]1SCS[C@@]2(O)C[C@@H](F)[C@H]3CCC[C@@H]3N[C@H]12

bond     length (Å)
O1=C2    1.215
C2-O3    1.334
C2-C4    1.505
C4-S5    1.812
S5-C6    1.799
C6-S7    1.791
S7-C8    1.843
C8-O9    1.400
C8-C10   1.536
C10-C11  1.527
C11-F12  1.405
C11-C13  1.514
C13-C14  1.547
C14-C15  1.538
C15-C16  1.524
C16-C17  1.524
C17-N18  1.458
N18-C19  1.457
C19-C4   1.544
C19-C8   1.561
C17-C13  1.540

angle      value (degrees)
O1-C2-O3   122.0
O1-C2-C4   125.5
O3-C2-C4   112.4
C2-C4-S5   106.4
C2-C4-C19  115.0
S5-C4-C19  117.4
C4-S5-C6   98.3
S5-C6-S7   113.1
C6-S7-C8   101.1
S7-C8-O9   112.2
S7-C8-C10  101.1
S7-C8-C19  111.2
O9-C8-C10  108.0
O9-C8-C19  113.1

## O=C(O)[C@@H]1SCS[C@@]2(O)C[C@H](F)[C@@H]3CCC[C@H]3N[C@H]12

bond     length (Å)
O1=C2    1.197
C2-O3    1.340
C2-C4    1.540
C4-S5    1.795
S5-C6    1.793
C6-S7    1.797
S7-C8    1.844
C8-O9    1.403
C8-C10   1.543
C10-C11  1.516
C11-F12  1.401
C11-C13  1.507
C13-C14  1.545
C14-C15  1.543
C15-C16  1.526
C16-C17  1.524
C17-N18  1.461
N18-C19  1.487
C19-C4   1.555
C19-C8   1.540
C17-C13  1.533

angle      value (degrees)
O1-C2-O3   122.2
O1-C2-C4   124.6
O3-C2-C4   113.2
C2-C4-S5   112.9
C2-C4-C19  114.5
S5-C4-C19  114.6
C4-S5-C6   97.6
S5-C6-S7   112.8
C6-S7-C8   100.7
S7-C8-O9   110.9
S7-C8-C10  100.6
S7-C8-C19  111.0
O9-C8-C10  114.5
O9-C8-C19  106.3

## O=C(O)[C@@H]1SCSc2c(/C=N\O)csc21

bond     length (Å)
O1=C2    1.202
C2-O3    1.344
C2-C4    1.516
C4-S5    1.817
S5-C6    1.800
C6-S7    1.799
S7-C8    1.752
C8:C9    1.444
C9-C10   1.457
C10=N11  1.282
N11-O12  1.398
C9:C13   1.373
C13:S14  1.701
S14:C15  1.724
C15-C4   1.493
C15:C8   1.368

angle      value (degrees)
O1-C2-O3   123.6
O1-C2-C4   125.1
O3-C2-C4   111.3
C2-C4-S5   107.6
C2-C4-C15  112.8
S5-C4-C15  112.8
C4-S5-C6   97.2
S5-C6-S7   114.3
C6-S7-C8   100.3
S7-C8-C9   120.5
S7-C8-C15  126.6
C9-C8-C15  112.9
C8-C9-C10  121.0
C8-C9-C13  111.4